Distorted molecules, calculated positions (Å), relaxed positions (Å), forces (meV/Å, ±9) and work on the way back, half of force times distance (meV). Atoms in the order of the SMILES, hydrogens last

CC#C/C=C(/c1ccc(F)cc1)C1CC1

atom x y z x0 y0 z0 Fx Fy Fz work
C1 -2.796 4.035 1.121 -2.796 4.037 1.135 534 -1333 2047 13
C2 -2.302 2.698 0.801 -2.310 2.704 0.799 -523 762 14 4
C3 -1.889 1.605 0.513 -1.894 1.604 0.515 180 -689 -112 0
C4 -1.462 0.297 0.175 -1.448 0.298 0.174 2332 -494 -315 16
C5 -0.129 -0.030 -0.120 -0.173 -0.007 -0.150 -2847 1723 94 81
C6 0.209 -1.374 -0.550 0.202 -1.390 -0.506 -844 6 1558 37
C7 -0.446 -2.461 0.029 -0.459 -2.495 0.042 -707 -1876 779 42
C8 -0.110 -3.800 -0.283 -0.118 -3.792 -0.320 862 1061 -1340 26
C9 0.914 -4.005 -1.244 0.900 -3.976 -1.238 -913 1576 1204 33
F10 1.246 -5.243 -1.584 1.239 -5.229 -1.589 170 -317 -208 -2
C11 1.587 -2.905 -1.765 1.591 -2.915 -1.791 -144 -442 -285 6
C12 1.232 -1.601 -1.408 1.240 -1.626 -1.415 1027 -1339 -914 24
C13 0.866 1.074 -0.203 0.872 1.056 -0.212 236 -579 -402 8
C14 2.193 0.869 0.458 2.198 0.852 0.469 665 -806 362 11
C15 1.227 1.859 1.001 1.211 1.838 1.026 -639 -564 1075 24
H16 -3.610 4.023 1.844 -3.623 3.982 1.841 75 -261 132 5
H17 -3.152 4.558 0.319 -3.147 4.554 0.242 -798 1105 -2391 88
H18 -1.998 4.611 1.545 -2.004 4.635 1.582 466 384 329 9
H19 -2.205 -0.480 0.127 -2.205 -0.477 0.149 -204 -86 -1 0
H20 -1.219 -2.316 0.813 -1.232 -2.342 0.780 651 58 -737 7
H21 -0.607 -4.673 0.086 -0.618 -4.648 0.107 -293 -56 452 6
H22 2.351 -3.076 -2.499 2.385 -3.103 -2.499 311 -29 -118 6
H23 1.790 -0.793 -1.813 1.777 -0.788 -1.835 299 505 -289 2
H24 0.899 1.606 -1.138 0.893 1.618 -1.139 -129 127 -243 1
H25 2.299 -0.079 1.008 2.335 -0.076 1.006 8 600 -271 1
H26 3.103 1.214 -0.012 3.082 1.232 -0.019 -133 9 -62 2
H27 1.410 2.895 0.896 1.416 2.891 0.914 202 772 -135 -2
H28 0.706 1.577 1.916 0.687 1.567 1.930 158 180 -223 -4

Sum of the work: 443 meV. Energy above the relaxed shape: 438 meV

C#CC/C=C(/O)Cc1cccs1

atom x y z x0 y0 z0 Fx Fy Fz work
C1 0.459 -3.916 0.696 0.498 -4.003 0.603 3608 -6046 7125 2
C2 0.087 -3.308 -0.198 0.180 -3.331 -0.346 -2241 4323 -6693 341
C3 -0.177 -2.528 -1.431 -0.184 -2.491 -1.491 -2565 -639 -682 18
C4 0.736 -1.352 -1.586 0.744 -1.320 -1.653 1055 1275 -265 33
C5 0.493 -0.030 -1.252 0.461 -0.056 -1.336 -3943 -6315 -649 172
O6 1.307 0.856 -1.577 1.394 0.912 -1.600 4309 5676 -105 348
C7 -0.829 0.437 -0.751 -0.813 0.456 -0.720 913 -822 3494 54
C8 -0.515 1.294 0.512 -0.533 1.257 0.518 -744 968 42 -11
C9 -0.569 2.696 0.695 -0.611 2.614 0.675 536 -3635 749 130
C10 -0.170 2.957 2.105 -0.217 3.049 1.973 -4974 15549 -11070 1563
C11 0.139 2.102 2.835 0.157 2.008 2.771 4070 -13118 8740 373
S12 -0.046 0.464 1.953 0.039 0.506 1.956 466 1384 838 50
H13 0.939 -4.683 1.384 0.779 -4.597 1.436 -1205 1824 -1149 145
H14 -0.230 -3.245 -2.336 -0.155 -3.105 -2.393 814 1077 1327 68
H15 -1.280 -2.211 -1.458 -1.217 -2.168 -1.379 1415 -172 417 57
H16 1.743 -1.572 -2.026 1.732 -1.524 -2.043 -963 300 577 8
H17 1.250 1.630 -0.936 1.225 1.661 -1.019 79 -1207 -1152 28
H18 -1.366 1.105 -1.335 -1.318 1.110 -1.435 -841 793 -1806 72
H19 -1.408 -0.468 -0.478 -1.482 -0.371 -0.495 15 899 -72 44
H20 -0.865 3.353 -0.110 -0.956 3.274 -0.108 42 313 409 -14
H21 -0.256 4.114 2.299 -0.217 4.078 2.295 579 -2328 319 53
H22 0.554 2.105 3.843 0.495 2.041 3.793 -425 -101 -395 26

Sum of the work: 3560 meV. Energy above the relaxed shape: 3248 meV

CS(=O)(=O)CC[C@H](Cl)C#N

atom x y z x0 y0 z0 Fx Fy Fz work
C1 -1.392 1.873 1.302 -1.379 1.995 1.307 2128 1367 -583 96
S2 0.218 0.767 1.020 0.049 1.002 1.018 -5232 14563 -7689 2161
O3 -0.008 -0.173 1.909 -0.026 -0.150 1.874 -48 -9653 6846 -230
O4 1.228 1.779 1.031 1.208 1.843 1.064 1712 -1117 351 -47
C5 -0.181 0.528 -0.725 -0.158 0.450 -0.661 1303 -6007 2171 319
C6 1.079 -0.493 -1.104 1.000 -0.456 -1.076 -2695 1662 2108 167
C7 1.017 -1.944 -0.509 0.940 -1.851 -0.454 -6002 6606 1761 587
Cl8 2.211 -2.671 -1.167 2.292 -2.834 -1.078 6748 -4778 -2863 535
C9 -0.298 -2.455 -1.040 -0.327 -2.513 -0.768 4355 1536 2804 274
N10 -1.241 -3.067 -1.055 -1.356 -2.969 -1.028 -4027 -2094 -828 118
H11 -1.281 2.895 0.663 -1.382 2.831 0.613 -687 -2793 963 100
H12 -2.328 1.260 1.251 -2.269 1.380 1.204 860 861 -168 81
H13 -1.176 2.254 2.313 -1.283 2.354 2.329 -463 -409 -24 4
H14 -0.070 1.327 -1.385 -0.171 1.346 -1.280 -77 1705 -235 8
H15 -1.171 -0.039 -0.737 -1.120 -0.057 -0.733 1264 974 -261 23
H16 0.839 -0.559 -2.104 0.983 -0.565 -2.159 1200 -159 -2504 156
H17 1.917 0.062 -0.671 1.951 -0.001 -0.801 468 -399 -1152 95
H18 1.128 -1.647 0.574 1.049 -1.804 0.627 -806 -1866 -695 160

Sum of the work: 4605 meV. Energy above the relaxed shape: 4702 meV